## Calculated reaction energies (gas phase, 298.15 K, ±0.7 kcal/mol)

reaction	type	reaction enthalpy (kcal/mol)	Gibbs energy of reaction (kcal/mol)
C=CCNC=COC(F)(F)F + bromine, BrBr → C=CCNC(Br)C(Br)OC(F)(F)F	addition of bromine to the C=C bond	-26.6	-15.1
C=CCNC=COC(F)(F)F + methane, C → ethylene, C=C + CCNC=COC(F)(F)F	exchange of groups with methane	4.9	3.5
C=CCNC=COC(F)(F)F + hydrogen bromide, Br → FC(F)(F)OC=CNCCCBr	addition of hydrogen bromide to the C=C bond	-16.9	-6.0
C=CCNC=COC(F)(F)F + hydrogen chloride, Cl → C=CCNCC(Cl)OC(F)(F)F	addition of hydrogen chloride to the C=C bond	-10.0	0.8